Relaxed molecules: computed positions (Å); atoms in the order of the SMILES, hydrogens last

**C[S@](=O)C/C=C\CCl**

atom  x (Å)   y (Å)   z (Å)
C1    -1.436  0.445   1.998
S2    -0.076  1.370   1.278
O3    -0.583  1.930   0.002
C4    0.983   -0.058  0.844
C5    0.303   -1.070  -0.012
C6    0.116   -0.964  -1.332
C7    0.572   0.165   -2.184
Cl8   1.755   -0.440  -3.400
H9    -1.078  -0.132  2.848
H10   -1.868  -0.193  1.231
H11   -2.166  1.181   2.326
H12   1.325   -0.479  1.789
H13   1.837   0.406   0.349
H14   -0.094  -1.943  0.490
H15   -0.393  -1.767  -1.850
H16   1.052   0.960   -1.629
H17   -0.251  0.592   -2.748

Double bonds: S2=O3, C5=C6

Angles: C1–S2–O3 106°, C1–S2–C4 98°, O3–S2–C4 107°, S2–C4–C5 114°, C4–C5–C6 125°, C5–C6–C7 126°, C6–C7–Cl8 109°

**COC(=O)[C@](N)(O)C[S@@](C)=O**

atom  x (Å)   y (Å)   z (Å)
C1    -1.506  -2.486  2.538
O2    -1.520  -1.667  1.363
C3    -0.406  -0.964  1.166
O4    0.546   -0.973  1.901
C5    -0.493  -0.160  -0.136
N6    -1.701  0.628   -0.086
O7    -0.451  -1.134  -1.159
C8    0.736   0.749   -0.207
S9    0.631   1.820   -1.654
C10   2.362   2.272   -1.697
O11   0.390   0.912   -2.819
H12   -2.471  -2.978  2.561
H13   -0.703  -3.216  2.472
H14   -1.363  -1.872  3.423
H15   -1.837  1.119   -0.962
H16   -2.488  0.002   0.031
H17   -0.218  -0.667  -1.979
H18   0.795   1.388   0.672
H19   1.630   0.134   -0.288
H20   2.497   2.932   -2.550
H21   2.954   1.367   -1.816
H22   2.616   2.793   -0.775

Double bonds: C3=O4, S9=O11

Angles: C1–O2–C3 115°, O2–C3–O4 125°, O2–C3–C5 111°, O4–C3–C5 125°, C3–C5–N6 108°, C3–C5–O7 105°, C3–C5–C8 108°, N6–C5–O7 115°, N6–C5–C8 110°, O7–C5–C8 111°, C5–C8–S9 110°, C8–S9–C10 96°, C8–S9–O11 106°, C10–S9–O11 107°

**N#CC[C@H]1C=CCC[C@@H]1CCl**

atom  x (Å)   y (Å)   z (Å)
N1    -1.500  -0.334  3.126
C2    -0.458  -0.401  2.630
C3    0.843   -0.458  1.960
C4    0.711   -0.447  0.429
C5    0.085   -1.725  -0.060
C6    -0.772  -1.787  -1.080
C7    -1.187  -0.589  -1.879
C8    -0.295  0.613   -1.593
C9    -0.063  0.764   -0.093
C10   0.572   2.096   0.266
Cl11  2.250   2.250   -0.343
H12   1.355   -1.365  2.279
H13   1.442   0.386   2.304
H14   1.735   -0.386  0.047
H15   0.357   -2.634  0.465
H16   -1.195  -2.746  -1.354
H17   -2.230  -0.348  -1.647
H18   -1.163  -0.833  -2.942
H19   0.669   0.486   -2.090
H20   -0.746  1.521   -1.994
H21   -1.044  0.771   0.400
H22   0.012   2.915   -0.176
H23   0.623   2.249   1.341

Double bond: C5=C6
Triple bond: N1#C2

Angles: N1–C2–C3 178°, C2–C3–C4 112°, C3–C4–C5 111°, C3–C4–C9 113°, C5–C4–C9 111°, C4–C5–C6 124°, C5–C6–C7 123°, C6–C7–C8 112°, C7–C8–C9 111°, C4–C9–C8 110°, C4–C9–C10 114°, C8–C9–C10 113°, C9–C10–Cl11 113°